**Electron affinities of radicals (computed, gas phase, 298.15 K, machine-learned potential, ±0.5 kcal/mol)**

radical,anion,electron affinity (kcal/mol)
C#Cc1csc([NH])n1,C#Cc1csc([NH-])n1,53.4
C#Cc1csc(C[O])n1,C#Cc1csc(C[O-])n1,61.8
C#Cc1csc([O])n1,C#Cc1csc([O-])n1,67.1
C#Cc1csc([S])n1,C#Cc1csc([S-])n1,67.8
[C]#Cc1csc(N)n1,[C-]#Cc1csc(N)n1,70.9
[C]#Cc1csc(CC)n1,[C-]#Cc1csc(CC)n1,73.5
[C]#Cc1csc(O)n1,[C-]#Cc1csc(O)n1,74.8
[C]#Cc1csc(S)n1,[C-]#Cc1csc(S)n1,76.9
[C]#Cc1csc(CO)n1,[C-]#Cc1csc(CO)n1,79.0
[C]#Cc1csc(C=O)n1,[C-]#Cc1csc(C=O)n1,82.9